Calculated positions (pm), a relaxed molecule. Atoms in no particular order

atom x y z
H1 -87.5 184.2 -229.6
O2 -171.0 -242.4 153.7
O3 54.1 -56.8 -50.8
C4 -32.3 137.0 -149.7
H5 -164.0 -6.1 239.4
N6 -100.8 -26.5 164.2
C7 -100.4 -151.6 114.2
H8 -10.5 460.3 19.6
H9 77.5 -353.1 104.7
C10 -24.3 4.0 -144.2
S11 51.4 239.5 -35.3
C12 240.4 -232.8 45.4
H13 315.3 -298.7 86.7
H14 273.3 -142.4 -3.6
H15 -155.0 362.9 -13.8
H16 -54.6 424.1 -147.9
C17 -53.8 385.4 -46.2
H18 -41.1 45.4 126.9
C19 111.3 -263.2 55.1
H20 -54.0 -231.2 -76.0
C21 0.7 -177.1 1.9
H22 -74.6 -60.7 -215.0

Bonds of each atom but hydrogen, with their lengths:
O2: C7 121.6
O3: C10 136.3, C21 141.8
C4: H1 108.0, C10 133.4, S11 174.9
N6: H5 100.3, C7 134.7, H18 100.6
C7: O2 121.6, N6 134.7, C21 153.2
C10: O3 136.3, C4 133.4, H22 108.3
S11: C4 174.9, C17 180.2
C12: H13 108.0, H14 108.0, C19 133.0
C17: H8 108.7, S11 180.2, H15 108.6, H16 108.8
C19: H9 108.1, C12 133.0, C21 149.9
C21: O3 141.8, C7 153.2, C19 149.9, H20 109.5

Double bonds: O2=C7, C4=C10, C12=C19

SMILES: C=C[C@H](O/C=C\SC)C(N)=O

Atoms in the order of the SMILES: C12, C19, C21, O3, C10, C4, S11, C17, C7, N6, O2